# Computed heats of reaction (isolated molecules, 298.15 K, machine-learned potential, ±0.9 kcal/mol)

reaction: type | reaction enthalpy (kcal/mol)
NCc1cc2ccc(C(=O)O)cc2o1 + O[N+](=O)[O-] → NCc1cc2ccc(C(=O)O)c([N+](=O)[O-])c2o1 + O: nitration of the aromatic ring with nitric acid | -19.2
NCc1cc2ccc(C(=O)O)cc2o1 + ClCl → NCc1cc2c(Cl)cc(C(=O)O)cc2o1 + Cl: chlorination of the aromatic ring | -29.1
NCc1cc2ccc(C(=O)O)cc2o1 + CO → COC(=O)c1ccc2cc(CN)oc2c1 + O: esterification with methanol | -4.9
NCc1cc2ccc(C(=O)O)cc2o1 + C → Cc1ccc2cc(CN)oc2c1 + O=CO: exchange of groups with methane | 10.8
NCc1cc2ccc(C=O)cc2o1 + ClCl → NC(Cl)c1cc2ccc(C=O)cc2o1 + Cl: chlorination of a saturated carbon | -31.9
NCc1cc2ccc(C=O)cc2o1 + O → NCc1cc2ccc(C(O)O)cc2o1: hydration of the carbonyl group | -2.7
NCc1cc2ccc(C=O)cc2o1 + C#N → N#CC(O)c1ccc2cc(CN)oc2c1: addition of hydrogen cyanide to the carbonyl group | -7.2
NCc1cc2ccc(C=O)cc2o1 + O[N+](=O)[O-] → NCc1oc2cc(C=O)ccc2c1[N+](=O)[O-] + O: nitration of the aromatic ring with nitric acid | -27.4
NCc1cc2ccc(Cc3ccccc3)cc2o1 + O[N+](=O)[O-] → NCc1cc2ccc(Cc3ccc([N+](=O)[O-])cc3)cc2o1 + O: nitration of the aromatic ring with nitric acid | -31.1
NCc1cc2ccc(Cc3ccccc3)cc2o1 + ClCl → NC(Cl)c1cc2ccc(Cc3ccccc3)cc2o1 + Cl: chlorination of a saturated carbon | -32.4
NCc1cc2ccc(Cc3ccccc3)cc2o1 + C → CN + Cc1cc2ccc(Cc3ccccc3)cc2o1: exchange of groups with methane | 3.7
NCc1cc2ccc(Cc3ccccc3)cc2o1 + C → Cc1ccc2cc(CN)oc2c1 + Cc1ccccc1: exchange of groups with methane | 2.7